# Conformers (calculated, gas phase, atoms numbered as in the SMILES, hydrogens last, ±0.1 kcal/mol)

## C[S@@](=O)[C@@H](N)Cc1cccs1

{"conformer": "1", "shape": "C1-S2-C4-N5 76°; S2-C4-N5-H16 60°; S2-C4-C6-C7 -63°; C4-C6-C7-C8 90°", "delta_e_kcal_per_mol": 0.00}
{"conformer": "2", "shape": "C1-S2-C4-N5 -62°; S2-C4-N5-H16 -52°; S2-C4-C6-C7 170°; C4-C6-C7-C8 98°", "delta_e_kcal_per_mol": 0.64}
{"conformer": "3", "shape": "C1-S2-C4-N5 -69°; S2-C4-N5-H16 76°; S2-C4-C6-C7 55°; C4-C6-C7-C8 68°", "delta_e_kcal_per_mol": 0.70}
{"conformer": "4", "shape": "C1-S2-C4-N5 -51°; S2-C4-N5-H16 -50°; S2-C4-C6-C7 -65°; C4-C6-C7-C8 107°", "delta_e_kcal_per_mol": 0.72}
{"conformer": "5", "shape": "C1-S2-C4-N5 71°; S2-C4-N5-H16 -164°; S2-C4-C6-C7 177°; C4-C6-C7-C8 103°", "delta_e_kcal_per_mol": 0.85}

## C[S@@](=O)[C@H](N)Cc1ccncc1

{"conformer": "1", "shape": "C1-S2-C4-N5 -66°; S2-C4-N5-H17 74°; S2-C4-C6-C7 -64°; C4-C6-C7-C8 -75°", "delta_e_kcal_per_mol": 0.00}
{"conformer": "2", "shape": "C1-S2-C4-N5 -142°; S2-C4-N5-H17 44°; S2-C4-C6-C7 -63°; C4-C6-C7-C8 102°; hydrogen bond N5-H···O3 2.26 Å", "delta_e_kcal_per_mol": 0.29}
{"conformer": "3", "shape": "C1-S2-C4-N5 -63°; S2-C4-N5-H17 -52°; S2-C4-C6-C7 180°; C4-C6-C7-C8 -98°", "delta_e_kcal_per_mol": 0.85}
{"conformer": "4", "shape": "C1-S2-C4-N5 -153°; S2-C4-N5-H17 -65°; S2-C4-C6-C7 -158°; C4-C6-C7-C8 109°", "delta_e_kcal_per_mol": 1.30}
{"conformer": "5", "shape": "C1-S2-C4-N5 67°; S2-C4-N5-H17 -170°; S2-C4-C6-C7 -165°; C4-C6-C7-C8 77°", "delta_e_kcal_per_mol": 1.52}

## C[S@@](=O)C[C@@H](N)[C@H]1CO1

{"conformer": "1", "shape": "C1-S2-C4-C5 -170°; S2-C4-C5-N6 73°; C4-C5-N6-H16 66°; C4-C5-C7-C8 -149°; hydrogen bond N6-H···O3 2.17 Å", "delta_e_kcal_per_mol": 0.00}
{"conformer": "2", "shape": "C1-S2-C4-C5 -171°; S2-C4-C5-N6 81°; C4-C5-N6-H16 -55°; C4-C5-C7-C8 -24°; hydrogen bond N6-H···O3 2.17 Å", "delta_e_kcal_per_mol": 0.67}
{"conformer": "3", "shape": "C1-S2-C4-C5 -168°; S2-C4-C5-N6 177°; C4-C5-N6-H16 67°; C4-C5-C7-C8 99°", "delta_e_kcal_per_mol": 0.68}
{"conformer": "4", "shape": "C1-S2-C4-C5 -168°; S2-C4-C5-N6 171°; C4-C5-N6-H16 -163°; C4-C5-C7-C8 -144°", "delta_e_kcal_per_mol": 1.11}
{"conformer": "5", "shape": "C1-S2-C4-C5 -76°; S2-C4-C5-N6 85°; C4-C5-N6-H16 -162°; C4-C5-C7-C8 -149°", "delta_e_kcal_per_mol": 1.15}

## C[S@@](=O)C[C@H](N)[C@@H]1CO1

{"conformer": "1", "shape": "C1-S2-C4-C5 -169°; S2-C4-C5-N6 -61°; C4-C5-N6-H16 -54°; C4-C5-C7-C8 148°", "delta_e_kcal_per_mol": 0.00}
{"conformer": "2", "shape": "C1-S2-C4-C5 -170°; S2-C4-C5-N6 -66°; C4-C5-N6-H16 -78°; C4-C5-C7-C8 146°", "delta_e_kcal_per_mol": 0.45}
{"conformer": "3", "shape": "C1-S2-C4-C5 -73°; S2-C4-C5-N6 -70°; C4-C5-N6-H16 54°; C4-C5-C7-C8 148°; hydrogen bond N6-H···O3 2.14 Å", "delta_e_kcal_per_mol": 0.48}
{"conformer": "4", "shape": "C1-S2-C4-C5 -166°; S2-C4-C5-N6 79°; C4-C5-N6-H16 -59°; C4-C5-C7-C8 -91°; hydrogen bond N6-H···O3 2.21 Å", "delta_e_kcal_per_mol": 0.76}
{"conformer": "5", "shape": "C1-S2-C4-C5 -91°; S2-C4-C5-N6 51°; C4-C5-N6-H16 169°; C4-C5-C7-C8 -91°; hydrogen bond N6-H···O3 2.26 Å", "delta_e_kcal_per_mol": 0.82}